**Computed proton affinities of O=[N+]([O-])c1ccc2ccc(C3CC3)cc2n1 (isolated molecules, 298.15 K, ±0.6 kcal/mol)**

ion formed: atom; proton affinity (kcal/mol)
O=[N+]([O-])c1ccc2ccc(C3CC3)cc2[nH+]1: N; 219.8